Calculated geometry (isolated molecules, Å, at the energy minimum)

38
C14H19N3O2
H 1.010 0.067 0.460
O 0.713 -0.565 -1.481
C -1.508 -0.291 3.970
H -2.003 2.274 3.205
N 1.986 -1.715 -5.064
C -0.590 -1.401 0.301
H -3.651 -0.069 3.688
H -2.687 0.203 1.300
H 3.329 -1.553 -6.587
H 3.909 1.032 -3.197
H -1.548 0.727 -1.048
C -1.926 0.795 1.823
C 1.781 0.100 -1.892
H -1.608 -2.140 2.036
H -1.567 -1.410 -0.185
H 4.692 0.249 -5.493
H 0.120 -1.995 2.251
C 3.067 -1.164 -5.613
H -1.940 2.506 0.542
C 0.169 -0.176 -0.191
H -0.412 2.219 1.360
C 2.267 -0.348 -3.240
H 0.021 0.349 2.585
C -0.751 -1.496 1.824
C -0.712 1.046 -0.421
H -0.805 0.111 4.699
H -0.063 -2.286 -0.057
C 3.822 -0.164 -5.004
H -1.701 -1.329 4.241
O 2.341 0.978 -1.277
H -3.010 1.047 4.890
C -2.793 0.555 3.944
H -0.138 1.778 -0.990
N 1.583 -1.303 -3.866
C -0.945 -0.161 2.536
C -1.239 1.725 0.840
N -2.622 1.540 2.874
C 3.406 0.264 -3.764
SMILES: O=C(O[C@@H]1CC[C@@H]2CCN[C@H]2CC1)c1cccnn1

38
C14H19N3O2
C -2.738 0.460 -0.713
H 0.918 -1.256 -1.225
H -1.226 1.836 -1.324
H 0.454 0.960 0.128
H -3.146 0.588 1.390
H -4.809 0.490 -1.401
H -4.438 2.181 -3.049
H -0.831 0.334 2.215
H 5.754 -2.914 3.929
H -2.009 1.827 -3.579
N -2.531 1.291 -2.897
O 1.135 -0.686 1.165
N 3.812 -2.586 3.416
C 5.115 -2.364 3.253
C -0.623 -0.067 -2.116
C -1.121 -0.050 1.235
C -2.305 0.763 0.716
C 0.113 -0.053 0.349
H -2.076 1.832 0.782
H 0.191 0.463 -2.615
H -1.422 -1.090 1.382
C -0.054 -0.859 -0.936
O 2.730 0.303 -0.077
C 5.642 -1.500 2.295
H 5.033 -0.164 0.700
H -1.046 -0.763 -2.841
H -4.422 1.812 -0.305
C -1.705 0.935 -1.746
H -0.692 -1.716 -0.711
C 3.392 -1.118 1.699
H -2.886 -0.617 -0.829
N 2.942 -1.953 2.632
H 6.708 -1.358 2.205
C 4.744 -0.851 1.480
H -3.319 3.053 -1.988
C -4.035 1.202 -1.120
C -3.635 2.056 -2.326
C 2.387 -0.422 0.828
SMILES: O=C(O[C@@H]1CC[C@H]2CCN[C@@H]2CC1)c1cccnn1

38
C14H19N3O2
C -1.394 1.568 0.499
H -2.070 -4.307 -2.329
H -1.590 -6.809 -2.214
O -1.528 -1.952 -1.831
C -0.334 -3.878 -1.145
C -0.527 2.477 1.350
H -1.866 -0.521 0.322
H -0.628 -0.183 1.525
C -0.992 0.094 0.532
H 0.185 4.625 2.794
N 0.995 -5.604 -0.417
H -0.299 0.030 -1.490
C 0.176 -6.459 -1.027
H 2.097 -0.039 -1.042
H 1.825 -0.039 0.689
C -0.601 -2.401 -1.199
H 0.454 -7.498 -0.930
N -1.026 3.857 1.287
H -0.638 2.157 2.390
H -1.234 4.074 0.316
H 2.270 4.248 1.565
H 1.536 2.029 1.857
H -2.417 1.670 0.862
C 1.333 4.029 1.054
C 0.066 -0.252 -0.500
C 1.438 0.340 -0.260
O 0.269 -1.689 -0.499
N 0.736 -4.300 -0.476
H 2.495 2.185 -0.437
C 1.005 2.522 1.039
C 1.465 1.867 -0.260
C 0.112 4.675 1.706
C -0.958 -6.073 -1.739
H 0.885 2.257 -1.102
H -0.037 5.716 1.426
C -1.224 -4.726 -1.805
H -1.402 1.921 -0.537
H 1.425 4.389 0.026
SMILES: O=C(O[C@@H]1CC[C@H]2CCN[C@H]2CC1)c1cccnn1

53
C17H30N2O4
H 1.256 3.018 2.688
H -2.509 -3.002 0.218
H -1.579 -1.247 -1.894
H 3.195 1.245 0.297
N 3.556 -1.863 0.832
H 3.610 2.091 4.417
H -2.430 -0.736 -4.277
H -2.230 1.674 -2.418
C 4.415 -0.051 2.234
H 0.601 -1.430 -1.767
C 1.434 0.715 1.397
O 5.125 -0.718 2.970
C 2.081 -0.159 -0.873
H 2.905 3.713 4.422
C 2.172 2.442 2.856
C 3.541 -0.620 1.188
C -1.051 0.232 -0.410
H -1.680 0.638 0.386
H 1.958 2.328 4.985
H 1.681 0.710 -1.402
C -4.294 -0.927 -2.245
H -0.444 1.063 -0.780
H 4.823 -2.216 2.214
C -2.800 0.219 -3.895
H -2.755 0.932 -4.720
O 4.382 -2.717 1.495
C 2.612 0.335 0.479
H 0.927 1.582 0.959
C -1.909 0.681 -2.750
H -4.872 -0.309 -4.230
H 4.435 1.045 2.297
H -0.754 -1.729 0.357
H 2.912 -0.535 -1.469
C -3.390 -0.477 -1.099
N -3.448 -1.360 0.070
C 0.999 -1.235 -0.768
H -5.319 -1.025 -1.878
C -1.945 -0.273 -1.554
H 2.907 2.774 2.113
H -4.630 1.018 -3.106
C -4.236 0.045 -3.417
C 2.695 2.658 4.256
C 0.449 -0.429 1.534
H -3.974 -1.918 -2.571
H -4.418 -1.396 0.370
O 1.894 1.062 2.699
O -3.204 -2.711 -0.376
H -3.757 0.485 -0.717
H -0.875 0.785 -3.089
H -0.346 -0.122 2.216
H 0.965 -1.276 1.993
H 1.456 -2.160 -0.420
C -0.137 -0.845 0.183
SMILES: CCO[C@@H]1C[C@@H](C[C@@H]2CCCC[C@H]2NO)CC[C@@H]1/C(C=O)=N/O